# Bonds broken and formed (calculated, isolated molecules, 298.15 K, bond dissociation enthalpies in kcal/mol, ±0.6 kcal/mol)

CC(=O)NCOC(=O)COC(F)(F)F + [H][H] → O=C(O)COC(F)(F)F + CNC(C)=O: ΔH -12.1 kcal/mol
  broken: O-C in CC(=O)NCOC(=O)COC(F)(F)F 89.0, H-H in [H][H] 104.1
  formed: O-H in O=C(O)COC(F)(F)F 111.5, C-H in CNC(C)=O 93.7

C=C(C)C=Cc1cccc(CC(=O)O)c1 + S → C=C(C)C=Cc1cccc(S)c1 + CC(=O)O: ΔH 2.6 kcal/mol
  broken: C-C in C=C(C)C=Cc1cccc(CC(=O)O)c1 97.9, S-H in S 90.9
  formed: C-S in C=C(C)C=Cc1cccc(S)c1 87.6, C-H in CC(=O)O 98.6

Cc1ccccc1C(C)C + [H][H] → C + CCc1ccccc1C: ΔH -12.3 kcal/mol
  broken: C-C in Cc1ccccc1C(C)C 75.3, H-H in [H][H] 104.1
  formed: C-H in C 104.7, C-H in CCc1ccccc1C 87.0